## Bond dissociation enthalpy by substituent, calculated (gas phase, 298.15 K, ±0.5 kcal/mol)

substituent,molecule,product,bond dissociation enthalpy (kcal/mol)
H,CC(C)C1CNCCO1,CC(C)[C]1CNCCO1 + [H],96.1
hydroxymethyl,CC(C)C1CN(CO)CCO1,CC(C)[C]1CN(CO)CCO1 + [H],96.1
fluoro,CC(C)C1CN(F)CCO1,CC(C)[C]1CN(F)CCO1 + [H],96.6
chloro,CC(C)C1CN(Cl)CCO1,CC(C)[C]1CN(Cl)CCO1 + [H],96.3
methoxycarbonyl,COC(=O)N1CCOC(C(C)C)C1,COC(=O)N1CCO[C](C(C)C)C1 + [H],96.5
carbamoyl,CC(C)C1CN(C(N)=O)CCO1,CC(C)[C]1CN(C(N)=O)CCO1 + [H],96.0
methylthio,CSN1CCOC(C(C)C)C1,CSN1CCO[C](C(C)C)C1 + [H],96.6
ethynyl,C#CN1CCOC(C(C)C)C1,C#CN1CCO[C](C(C)C)C1 + [H],96.0
dimethylamino,CC(C)C1CN(N(C)C)CCO1,CC(C)[C]1CN(N(C)C)CCO1 + [H],96.5
mercapto,CC(C)C1CN(S)CCO1,CC(C)[C]1CN(S)CCO1 + [H],96.4
acetyl,CC(=O)N1CCOC(C(C)C)C1,CC(=O)N1CCO[C](C(C)C)C1 + [H],96.2
cyano,CC(C)C1CN(C#N)CCO1,CC(C)[C]1CN(C#N)CCO1 + [H],96.9
hydroxy,CC(C)C1CN(O)CCO1,CC(C)[C]1CN(O)CCO1 + [H],97.7
phenyl,CC(C)C1CN(c2ccccc2)CCO1,CC(C)[C]1CN(c2ccccc2)CCO1 + [H],96.3
aminomethyl,CC(C)C1CN(CN)CCO1,CC(C)[C]1CN(CN)CCO1 + [H],96.2
tert-butyl,CC(C)C1CN(C(C)(C)C)CCO1,CC(C)[C]1CN(C(C)(C)C)CCO1 + [H],96.2
nitro,CC(C)C1CN([N+](=O)[O-])CCO1,CC(C)[C]1CN([N+](=O)[O-])CCO1 + [H],96.6
methyl,CC(C)C1CN(C)CCO1,CC(C)[C]1CN(C)CCO1 + [H],96.2
cyclopropyl,CC(C)C1CN(C2CC2)CCO1,CC(C)[C]1CN(C2CC2)CCO1 + [H],95.7
bromo,CC(C)C1CN(Br)CCO1,CC(C)[C]1CN(Br)CCO1 + [H],96.2
methylsulfonyl,CC(C)C1CN(S(C)(=O)=O)CCO1,CC(C)[C]1CN(S(C)(=O)=O)CCO1 + [H],97.1
acetamido,CC(=O)NN1CCOC(C(C)C)C1,CC(=O)NN1CCO[C](C(C)C)C1 + [H],96.2
formyl,CC(C)C1CN(C=O)CCO1,CC(C)[C]1CN(C=O)CCO1 + [H],96.6
benzyl,CC(C)C1CN(Cc2ccccc2)CCO1,CC(C)[C]1CN(Cc2ccccc2)CCO1 + [H],96.3
trifluoromethyl,CC(C)C1CN(C(F)(F)F)CCO1,CC(C)[C]1CN(C(F)(F)F)CCO1 + [H],96.2
methoxy,CON1CCOC(C(C)C)C1,CON1CCO[C](C(C)C)C1 + [H],96.2
vinyl,C=CN1CCOC(C(C)C)C1,C=CN1CCO[C](C(C)C)C1 + [H],96.3
amino,CC(C)C1CN(N)CCO1,CC(C)[C]1CN(N)CCO1 + [H],92.6
isopropyl,CC(C)C1CN(C(C)C)CCO1,CC(C)[C]1CN(C(C)C)CCO1 + [H],96.1
carboxy,CC(C)C1CN(C(=O)O)CCO1,CC(C)[C]1CN(C(=O)O)CCO1 + [H],96.5
ethyl,CCN1CCOC(C(C)C)C1,CCN1CCO[C](C(C)C)C1 + [H],96.2
acetoxy,CC(=O)ON1CCOC(C(C)C)C1,CC(=O)ON1CCO[C](C(C)C)C1 + [H],96.5